Distorted molecules: calculated positions (Å) and forces (kcal/mol/Å, ±0.2); atoms in the order of the SMILES, hydrogens last

## O=C=NCO

Energy above the relaxed shape: 132.5 kcal/mol

Positions:
O1 1.076 -0.646 -2.741
C2 0.586 -0.275 -1.964
N3 0.034 0.348 -0.635
C4 -0.058 -0.235 0.679
O5 -0.781 0.692 1.261
H6 -0.500 -1.106 0.737
H7 0.833 -0.182 1.207
H8 -0.662 1.617 1.424

Forces:
O1 320.9 -234.5 -545.0
C2 -365.5 266.6 708.3
N3 52.3 -15.0 -197.3
C4 78.7 83.9 -39.7
O5 -124.4 24.4 74.9
H6 -54.9 -102.3 7.0
H7 59.2 -23.3 8.9
H8 33.6 0.3 -17.1

## C=C[C@@H](O/C=C\C#N)OC(F)(F)F

Energy above the relaxed shape: 7.6 kcal/mol

Positions:
C1 0.971 -2.444 -0.731
C2 0.681 -1.224 -1.193
C3 0.777 0.031 -0.372
O4 -0.370 0.842 -0.481
C5 -1.481 0.207 -0.061
C6 -2.725 0.839 -0.110
C7 -2.890 2.126 -0.679
N8 -3.001 3.199 -1.108
O9 1.065 -0.263 0.922
C10 1.775 0.631 1.650
F11 1.956 0.100 2.858
F12 1.171 1.822 1.724
F13 2.997 0.788 1.081
H14 0.897 -3.285 -1.372
H15 1.335 -2.564 0.274
H16 0.334 -1.095 -2.206
H17 1.581 0.702 -0.791
H18 -1.413 -0.717 0.383
H19 -3.596 0.323 0.261

Forces:
C1 2.7 26.6 4.4
C2 -3.2 -9.6 9.6
C3 34.9 33.8 -55.4
O4 -11.7 -11.8 1.0
C5 -72.1 82.8 -15.8
C6 51.5 -30.6 -2.1
C7 3.0 9.0 0.4
N8 -1.2 -4.5 -0.1
O9 -2.0 -17.4 46.0
C10 14.8 -7.9 -9.8
F11 -6.8 15.7 -14.1
F12 14.5 -16.6 4.9
F13 -16.7 9.1 12.9
H14 -1.4 -14.8 -8.1
H15 -0.3 -4.1 3.0
H16 -0.6 4.2 -2.0
H17 -16.7 -16.6 6.3
H18 9.5 -46.4 18.7
H19 1.7 -1.1 0.2

## C=C/C=C/c1ccc(OC)cc1

Energy above the relaxed shape: 62.9 kcal/mol

Positions:
C1 -0.954 0.066 -5.272
C2 -0.181 -0.409 -4.146
C3 -0.432 0.040 -2.813
C4 0.209 -0.520 -1.687
C5 0.265 -0.145 -0.322
C6 0.773 -0.855 0.642
C7 0.719 -0.638 2.012
C8 0.055 0.476 2.458
O9 -0.107 0.838 3.648
C10 0.668 0.060 4.678
C11 -0.761 1.239 1.411
C12 -0.588 0.795 0.111
H13 -0.747 -0.336 -6.240
H14 -1.489 0.986 -5.087
H15 0.390 -1.322 -4.209
H16 -1.101 0.907 -2.477
H17 0.819 -1.321 -1.973
H18 1.357 -1.808 0.249
H19 1.296 -1.296 2.706
H20 0.350 0.569 5.640
H21 0.323 -1.039 4.672
H22 1.694 -0.057 4.485
H23 -1.317 2.037 1.863
H24 -1.173 1.556 -0.551

Forces:
C1 67.9 -19.2 84.7
C2 -76.0 17.0 -59.5
C3 5.9 27.2 96.2
C4 -8.8 14.4 -89.3
C5 -53.9 17.8 -55.5
C6 101.9 -136.4 25.7
C7 27.2 -11.4 15.6
C8 -50.4 2.6 -138.6
O9 27.7 6.3 131.1
C10 -85.2 -13.8 12.2
C11 74.0 -70.7 54.1
C12 -94.3 163.2 18.5
H13 -5.0 0.3 -9.1
H14 -7.3 -3.2 -9.5
H15 7.7 0.5 -7.2
H16 17.9 -25.7 -34.7
H17 25.0 -30.9 -1.8
H18 -23.2 42.2 27.2
H19 -16.0 14.0 -19.8
H20 20.4 -17.8 -28.4
H21 -2.2 39.2 2.1
H22 32.6 21.1 -7.4
H23 -11.2 7.7 -15.9
H24 25.0 -44.3 9.3

## C=C[C@@H](O/C=C/N(C)C)OC(C)=O

Energy above the relaxed shape: 59.3 kcal/mol

Positions:
C1 -1.716 3.730 1.663
C2 -0.542 2.922 1.546
C3 -0.680 1.618 0.935
O4 0.172 1.566 -0.046
C5 0.144 0.436 -0.882
C6 1.189 -0.195 -1.159
N7 1.316 -1.524 -1.886
C8 -0.025 -2.050 -2.356
C9 2.346 -1.490 -2.964
O10 -0.276 0.666 1.945
C11 -1.052 -0.518 1.987
C12 -0.525 -1.445 3.010
O13 -1.913 -0.706 1.262
H14 -1.534 4.732 2.050
H15 -2.577 3.488 1.293
H16 0.362 3.260 1.907
H17 -1.582 1.404 0.577
H18 -0.847 0.023 -0.972
H19 2.147 0.127 -0.960
H20 0.255 -2.990 -2.746
H21 -0.625 -2.194 -1.487
H22 -0.457 -1.367 -3.039
H23 2.026 -0.807 -3.786
H24 3.230 -1.097 -2.535
H25 2.403 -2.475 -3.268
H26 -1.059 -2.252 3.046
H27 -0.536 -0.932 4.009
H28 0.535 -1.669 2.819

Forces:
C1 208.5 2.5 41.2
C2 -146.5 67.5 6.2
C3 51.9 -6.0 74.1
O4 85.7 -5.1 -97.8
C5 -113.9 53.8 62.2
C6 90.2 -130.2 -84.7
N7 -34.1 52.7 24.6
C8 67.4 19.0 31.8
C9 -61.4 52.1 20.0
O10 -25.9 -34.0 12.2
C11 119.9 55.2 61.4
C12 82.1 109.5 32.5
O13 -106.9 -26.7 -80.7
H14 -10.4 -6.4 1.0
H15 -112.1 -35.9 -45.7
H16 41.4 10.4 13.6
H17 -97.8 -20.2 -16.8
H18 -6.5 1.3 -10.6
H19 40.6 23.3 17.1
H20 -8.1 -24.4 -20.5
H21 -13.5 -0.8 11.4
H22 -16.5 10.4 -22.2
H23 6.1 -12.4 5.0
H24 24.1 1.3 6.1
H25 15.2 -41.9 -21.9
H26 -69.5 -107.1 3.7
H27 -0.9 -10.2 -20.7
H28 -9.2 2.1 -2.4

## Nc1ccc(CSSCOC(F)(F)F)cc1

Energy above the relaxed shape: 9.1 kcal/mol

Positions:
N1 0.155 -2.764 -1.994
C2 0.060 -2.098 -0.790
C3 1.244 -1.514 -0.241
C4 1.117 -0.783 0.979
C5 -0.119 -0.562 1.594
C6 -0.307 0.312 2.774
S7 -0.164 2.125 2.293
S8 -1.676 2.270 1.025
C9 -0.896 1.897 -0.536
O10 -0.071 3.002 -0.972
C11 1.015 2.646 -1.671
F12 1.649 3.716 -2.042
F13 1.869 1.873 -0.951
F14 0.709 1.966 -2.766
C15 -1.204 -1.210 1.037
C16 -1.151 -1.919 -0.110
H17 -0.539 -3.477 -2.159
H18 1.084 -3.136 -2.159
H19 2.179 -1.660 -0.693
H20 2.004 -0.302 1.372
H21 -1.220 0.148 3.295
H22 0.599 0.179 3.469
H23 -0.329 0.990 -0.493
H24 -1.704 1.792 -1.281
H25 -2.194 -1.049 1.533
H26 -2.034 -2.367 -0.586

Forces:
N1 4.8 -13.1 -11.0
C2 31.4 19.0 20.7
C3 -63.4 8.2 44.7
C4 11.1 -3.2 -29.8
C5 9.2 -16.3 -5.5
C6 68.0 14.3 8.8
S7 9.4 -18.0 22.3
S8 -15.8 6.5 -14.6
C9 -14.2 13.5 -22.1
O10 1.1 -3.9 7.4
C11 -0.2 -14.1 16.4
F12 11.8 20.9 -1.2
F13 -9.5 6.9 -7.7
F14 -3.7 -13.5 -9.3
C15 -48.7 28.1 38.4
C16 0.6 -31.8 -50.6
H17 -1.0 2.6 1.4
H18 -7.0 3.1 -1.8
H19 25.0 -1.7 -12.4
H20 0.3 -0.9 1.6
H21 -15.3 -1.5 8.5
H22 -32.9 6.1 -15.7
H23 8.5 -9.9 3.2
H24 4.5 -0.9 8.6
H25 20.6 -6.4 -12.1
H26 5.5 5.9 11.8

## COC(CCN)(OC)C(F)(F)F

Energy above the relaxed shape: 35.5 kcal/mol

Positions:
C1 -1.171 1.756 -1.464
O2 -0.241 1.233 -0.520
C3 -0.383 -0.205 -0.334
C4 0.724 -0.468 0.660
C5 0.535 -0.065 2.025
N6 1.696 -0.230 2.897
O7 -0.188 -0.867 -1.557
C8 1.048 -0.751 -2.194
C9 -1.777 -0.640 0.176
F10 -1.760 -1.827 0.567
F11 -2.177 0.176 1.076
F12 -2.631 -0.671 -0.813
H13 -1.202 1.163 -2.408
H14 -2.176 1.783 -1.045
H15 -0.818 2.754 -1.755
H16 0.823 -1.598 0.670
H17 1.716 -0.118 0.288
H18 0.259 1.090 1.985
H19 -0.342 -0.531 2.563
H20 2.575 0.319 2.573
H21 1.594 -0.014 3.789
H22 1.358 0.381 -2.243
H23 1.836 -1.181 -1.691
H24 0.945 -1.145 -3.214

Forces:
C1 3.5 2.3 -22.0
O2 -25.4 -25.9 -7.0
C3 46.3 48.0 -17.0
C4 33.2 -89.5 -35.5
C5 -39.0 98.5 82.3
N6 76.3 -16.4 -138.3
O7 -26.5 -12.8 16.5
C8 -8.6 85.3 -32.1
C9 43.2 41.3 -75.9
F10 14.3 -97.8 61.7
F11 -25.2 32.5 45.8
F12 -37.1 23.9 -38.0
H13 1.7 3.8 17.0
H14 0.5 5.4 -0.9
H15 -4.7 -5.4 9.5
H16 2.9 21.6 -2.3
H17 -22.0 2.6 0.5
H18 4.7 -45.8 2.6
H19 22.1 4.7 -18.4
H20 -52.4 -29.0 10.2
H21 -27.3 27.5 108.2
H22 -15.3 -42.6 -5.5
H23 35.7 -34.6 26.9
H24 -0.7 2.6 11.5

## O=C1N[C@@H](CO)[C@@H]1C(F)F

Energy above the relaxed shape: 2.2 kcal/mol

Positions:
O1 0.491 -2.128 -1.764
C2 0.465 -1.156 -1.074
N3 1.361 -0.172 -0.750
C4 0.511 0.394 0.342
C5 0.249 1.887 0.133
O6 -0.266 2.173 -1.123
C7 -0.605 -0.579 -0.144
C8 -1.143 -1.488 0.914
F9 -1.911 -0.784 1.811
F10 -0.127 -2.083 1.620
H11 2.382 -0.248 -0.747
H12 0.868 0.204 1.337
H13 -0.515 2.240 0.847
H14 1.162 2.457 0.346
H15 0.350 1.844 -1.767
H16 -1.439 -0.090 -0.634
H17 -1.738 -2.299 0.481

Forces:
O1 7.8 -7.6 -10.6
C2 -15.6 -5.8 8.2
N3 19.5 6.4 13.9
C4 -6.7 14.6 -27.1
C5 -5.7 -1.6 26.2
O6 -10.4 5.8 -8.0
C7 4.4 16.4 18.8
C8 -3.0 -15.9 1.5
F9 11.3 -7.6 -11.0
F10 -7.1 8.9 -3.1
H11 -15.1 -0.7 -3.4
H12 4.6 -5.7 8.8
H13 7.9 -6.8 -3.0
H14 0.4 -2.7 -2.0
H15 8.2 -4.3 -10.9
H16 0.5 2.0 -4.4
H17 -1.1 4.5 6.0

## Cc1ccc(/C=N/N)cc1

Energy above the relaxed shape: 178.6 kcal/mol

Positions:
C1 2.783 -0.361 2.078
C2 1.550 -0.089 1.332
C3 1.326 1.110 0.957
C4 0.266 1.194 0.074
C5 -0.380 0.370 -0.348
C6 -1.735 0.472 -1.524
N7 -2.396 -0.552 -1.864
N8 -3.475 0.076 -2.643
C9 -0.461 -0.992 0.170
C10 0.679 -1.259 0.872
H11 3.547 0.364 2.212
H12 2.204 -0.295 3.305
H13 3.066 -1.376 2.224
H14 2.075 2.018 1.244
H15 -0.028 2.378 -0.460
H16 -1.660 1.602 -1.710
H17 -3.245 0.880 -3.278
H18 -3.750 -0.714 -3.166
H19 -0.912 -1.844 -0.139
H20 0.768 -2.342 1.321

Forces:
C1 -69.1 -15.5 134.9
C2 38.1 -153.6 5.5
C3 30.4 133.2 -6.2
C4 212.8 479.8 84.4
C5 -404.4 -417.9 -223.4
C6 137.8 35.8 95.4
N7 -12.8 91.9 -18.0
N8 -14.1 -18.0 -7.8
C9 114.8 56.1 16.5
C10 10.0 -5.2 65.4
H11 12.6 12.5 -14.4
H12 42.1 -1.2 -63.2
H13 14.2 -16.3 -17.0
H14 -50.6 -52.7 -18.3
H15 26.0 -69.5 35.3
H16 -30.8 -35.0 -14.6
H17 8.9 -30.2 22.7
H18 -22.0 -10.0 -27.8
H19 -55.3 -37.9 -30.4
H20 11.3 53.4 -18.9